**Calculated bond dissociation enthalpies of CCc1ccc(C)o1 (gas phase, 298.15 K, ±1.9 kJ/mol)**

bond  radicals formed                           bond dissociation enthalpy (kJ/mol)
C-C   [CH3] (methyl radical) + [CH2]c1ccc(C)o1  309.6
C-C   [CH2]C (ethyl radical) + Cc1cc[c]o1       466.4
C-C   CCc1cc[c]o1 + [CH3] (methyl radical)      471.2
C-H   [CH2]Cc1ccc(C)o1 + [H] (hydrogen atom)    427.0
C-H   C[CH]c1ccc(C)o1 + [H] (hydrogen atom)     351.9
C-H   CCc1[c]cc(C)o1 + [H] (hydrogen atom)      500.3
C-H   CCc1c[c]c(C)o1 + [H] (hydrogen atom)      500.2
C-H   [CH2]c1ccc(CC)o1 + [H] (hydrogen atom)    361.1